## Electron affinities of radicals (calculated, gas phase, 298.15 K, ±2 kJ/mol)

{"radical": "CCc1cccc(CC[S])c1", "anion": "CCc1cccc(CC[S-])c1", "electron_affinity_kj_per_mol": 206.3}